Tautomeric equilibria, computed (isolated molecules, 298.15 K, machine-learned potential, ±0.5 kcal/mol)

{"tautomer_a": "C=C(O)Oc1nc(OC)cc(S(C)(=O)=O)n1", "tautomer_b": "COc1cc(S(C)(=O)=O)nc(OC(C)=O)n1", "delta_h_a_to_b_kcal_per_mol": -20.6, "delta_g_a_to_b_kcal_per_mol": -21.7}
{"tautomer_a": "COc1cc(SC)nc(=S)[nH]1", "tautomer_b": "COc1cc(SC)nc(S)n1", "delta_h_a_to_b_kcal_per_mol": -8.3, "delta_g_a_to_b_kcal_per_mol": -8.5}
{"tautomer_a": "COc1cc(SC)[nH]c(=S)n1", "tautomer_b": "COc1cc(SC)nc(S)n1", "delta_h_a_to_b_kcal_per_mol": -8.5, "delta_g_a_to_b_kcal_per_mol": -8.5}